## Electron affinities of radicals, calculated (isolated molecules, 298.15 K, machine-learned potential, ±0.4 kcal/mol)

{"radical": "[NH]CC(=O)F", "anion": "[NH-]CC(=O)F", "electron_affinity_kcal_per_mol": 31.4}
{"radical": "N[CH]C(=O)F", "anion": "N[CH-]C(=O)F", "electron_affinity_kcal_per_mol": 32.5}
{"radical": "[NH]CCC(=O)F", "anion": "[NH-]CCC(=O)F", "electron_affinity_kcal_per_mol": 26.8}
{"radical": "NC[CH]C(=O)F", "anion": "NC[CH-]C(=O)F", "electron_affinity_kcal_per_mol": 51.1}